## Computed reaction enthalpies from bond strengths (isolated molecules, 298.15 K, bond dissociation enthalpies in kcal/mol, ±0.6 kcal/mol)

CC(=O)NN1CCC(C#N)CC1=O + O (water) -> N#CC1CCN(O)C(=O)C1 + CC(N)=O (acetamide); broken N-N in CC(=O)NN1CCC(C#N)CC1=O 83.0, O-H in O (water) 118.6; formed N-O in N#CC1CCN(O)C(=O)C1 72.2, N-H in CC(N)=O (acetamide) 111.6; ΔH 201.6 - 183.8 = 17.8 kcal/mol

CCCNS(=O)(=O)c1cccc(C(C)=O)c1 + ClCl (chlorine) -> Cl (hydrogen chloride) + CC(=O)c1cccc(S(=O)(=O)NCC(C)Cl)c1; broken H-C in CCCNS(=O)(=O)c1cccc(C(C)=O)c1 99.2, Cl-Cl in ClCl (chlorine) 57.8; formed H-Cl in Cl (hydrogen chloride) 103.0, C-Cl in CC(=O)c1cccc(S(=O)(=O)NCC(C)Cl)c1 86.2; ΔH 157.0 - 189.2 = -32.2 kcal/mol